# Calculated enthalpies of isomers of C10H10N2O3 (gas phase, 298.15 K, ±3 kJ/mol)

{"isomer": "N#Cc1ccc(COC(=O)OCN)cc1", "relative_enthalpy_kj_per_mol": 0}
{"isomer": "N#CCCOC(=O)OCc1ccncc1", "relative_enthalpy_kj_per_mol": 43}
{"isomer": "NC(=O)CC(=O)O/N=C/c1ccccc1", "relative_enthalpy_kj_per_mol": 86}
{"isomer": "Nc1ccc(CC(=O)O/N=C/C=O)cc1", "relative_enthalpy_kj_per_mol": 186}
{"isomer": "CC(=O)/C=N/OC(=O)Cc1ccncc1", "relative_enthalpy_kj_per_mol": 186}
{"isomer": "N#Cc1ccc([C@H](CO)C[N+](=O)[O-])cc1", "relative_enthalpy_kj_per_mol": 300}
{"isomer": "N#C[C@H](CO)Cc1ccc([N+](=O)[O-])cc1", "relative_enthalpy_kj_per_mol": 301}
{"isomer": "N#C[C@H](CCO)c1ccc([N+](=O)[O-])cc1", "relative_enthalpy_kj_per_mol": 305}
{"isomer": "O=C(C[N+](=O)[O-])/N=C\\Cc1ccccc1", "relative_enthalpy_kj_per_mol": 320}
{"isomer": "COc1ccc([C@H](C#N)C[N+](=O)[O-])cc1", "relative_enthalpy_kj_per_mol": 341}
{"isomer": "CO[C@H](C#N)Cc1ccc([N+](=O)[O-])cc1", "relative_enthalpy_kj_per_mol": 350}
{"isomer": "C=C[C@H](Cc1ccc([N+](=O)[O-])cc1)N=O", "relative_enthalpy_kj_per_mol": 546}